Conformers (computed, gas phase, atoms numbered as in the SMILES, hydrogens last, from a machine-learned potential, ±0.1 kcal/mol)

**CC(=O)NNC(=O)NC1CC1**

conformer,shape,relative energy (kcal/mol)
1,C1-C2-N4-N5 -173°; C2-N4-N5-C6 125°; N4-N5-C6-O7 18°; N5-C6-N8-C9 -7°; C6-N8-C9-C10 146°,0.00
2,C1-C2-N4-N5 -172°; C2-N4-N5-C6 128°; N4-N5-C6-O7 18°; N5-C6-N8-C9 20°; C6-N8-C9-C10 -147°,0.75
3,C1-C2-N4-N5 -172°; C2-N4-N5-C6 120°; N4-N5-C6-O7 15°; N5-C6-N8-C9 -170°; C6-N8-C9-C10 -147°; hydrogen bond N5-H···O3 2.10 Å,1.79
4,C1-C2-N4-N5 12°; C2-N4-N5-C6 -116°; N4-N5-C6-O7 -165°; N5-C6-N8-C9 -177°; C6-N8-C9-C10 -78°,1.82
5,C1-C2-N4-N5 -12°; C2-N4-N5-C6 121°; N4-N5-C6-O7 165°; N5-C6-N8-C9 -170°; C6-N8-C9-C10 -77°,1.87

**CC(=O)NNC(=O)NCCO**

conformer,shape,relative energy (kcal/mol)
1,C1-C2-N4-N5 165°; C2-N4-N5-C6 -61°; N4-N5-C6-O7 -26°; N5-C6-N8-C9 -11°; C6-N8-C9-C10 -74°; hydrogen bond N5-H···O11 2.05 Å; hydrogen bond O11-H···O3 1.89 Å,0.00
2,C1-C2-N4-N5 14°; C2-N4-N5-C6 -118°; N4-N5-C6-O7 -166°; N5-C6-N8-C9 -177°; C6-N8-C9-C10 -69°; hydrogen bond O11-H···O7 1.87 Å,3.63
3,C1-C2-N4-N5 -172°; C2-N4-N5-C6 124°; N4-N5-C6-O7 14°; N5-C6-N8-C9 180°; C6-N8-C9-C10 70°; hydrogen bond N5-H···O3 2.09 Å; hydrogen bond O11-H···O7 1.89 Å,4.42
4,C1-C2-N4-N5 179°; C2-N4-N5-C6 -80°; N4-N5-C6-O7 -147°; N5-C6-N8-C9 180°; C6-N8-C9-C10 -69°; hydrogen bond N8-H···O3 2.06 Å; hydrogen bond O11-H···O7 1.87 Å,5.05
5,C1-C2-N4-N5 15°; C2-N4-N5-C6 -121°; N4-N5-C6-O7 -163°; N5-C6-N8-C9 -176°; C6-N8-C9-C10 -84°,5.10

**CC(=O)NNC(=O)NCO**

conformer,shape,relative energy (kcal/mol)
1,C1-C2-N4-N5 13°; C2-N4-N5-C6 -111°; N4-N5-C6-O7 -168°; N5-C6-N8-C9 -174°; C6-N8-C9-O10 64°,0.00
2,C1-C2-N4-N5 12°; C2-N4-N5-C6 -116°; N4-N5-C6-O7 -169°; N5-C6-N8-C9 168°; C6-N8-C9-O10 -63°,0.05
3,C1-C2-N4-N5 172°; C2-N4-N5-C6 -127°; N4-N5-C6-O7 -13°; N5-C6-N8-C9 170°; C6-N8-C9-O10 -64°,0.16
4,C1-C2-N4-N5 -174°; C2-N4-N5-C6 130°; N4-N5-C6-O7 18°; N5-C6-N8-C9 177°; C6-N8-C9-O10 -64°,0.85
5,C1-C2-N4-N5 -168°; C2-N4-N5-C6 66°; N4-N5-C6-O7 19°; N5-C6-N8-C9 -4°; C6-N8-C9-O10 64°; hydrogen bond N5-H···O10 2.12 Å,1.20

**CC(=O)NNC(=O)NF**

conformer,shape,relative energy (kcal/mol)
1,C1-C2-N4-N5 172°; C2-N4-N5-C6 -143°; N4-N5-C6-O7 -10°; N5-C6-N8-F9 -28°,0.00
2,C1-C2-N4-N5 179°; C2-N4-N5-C6 -60°; N4-N5-C6-O7 176°; N5-C6-N8-F9 -179°; hydrogen bond N8-H···O3 2.11 Å,2.89
3,C1-C2-N4-N5 -167°; C2-N4-N5-C6 -95°; N4-N5-C6-O7 163°; N5-C6-N8-F9 171°,3.43
4,C1-C2-N4-N5 -173°; C2-N4-N5-C6 127°; N4-N5-C6-O7 15°; N5-C6-N8-F9 -164°,3.89
5,C1-C2-N4-N5 15°; C2-N4-N5-C6 -123°; N4-N5-C6-O7 -171°; N5-C6-N8-F9 160°,4.63

**CC(=O)NNC(=O)NN**

conformer,shape,relative energy (kcal/mol)
1,C1-C2-N4-N5 -164°; C2-N4-N5-C6 61°; N4-N5-C6-O7 26°; N5-C6-N8-N9 24°; C6-N8-N9-H16 99°,0.00
2,C1-C2-N4-N5 172°; C2-N4-N5-C6 -117°; N4-N5-C6-O7 -19°; N5-C6-N8-N9 -22°; C6-N8-N9-H16 -103°,1.64
3,C1-C2-N4-N5 -172°; C2-N4-N5-C6 120°; N4-N5-C6-O7 16°; N5-C6-N8-N9 -166°; C6-N8-N9-H16 -84°,1.67
4,C1-C2-N4-N5 -174°; C2-N4-N5-C6 138°; N4-N5-C6-O7 17°; N5-C6-N8-N9 -7°; C6-N8-N9-H16 138°,1.68
5,C1-C2-N4-N5 14°; C2-N4-N5-C6 -115°; N4-N5-C6-O7 -166°; N5-C6-N8-N9 -173°; C6-N8-N9-H16 32°,1.80

**CC(=O)NNC(=O)NOc1ccccc1**

conformer,shape,relative energy (kcal/mol)
1,C1-C2-N4-N5 169°; C2-N4-N5-C6 -62°; N4-N5-C6-O7 -25°; N5-C6-N8-O9 18°; C6-N8-O9-C10 -112°,0.00
2,C1-C2-N4-N5 -169°; C2-N4-N5-C6 65°; N4-N5-C6-O7 18°; N5-C6-N8-O9 28°; C6-N8-O9-C10 -118°,0.34
3,C1-C2-N4-N5 175°; C2-N4-N5-C6 -151°; N4-N5-C6-O7 -11°; N5-C6-N8-O9 20°; C6-N8-O9-C10 -118°,1.59
4,C1-C2-N4-N5 174°; C2-N4-N5-C6 -150°; N4-N5-C6-O7 -12°; N5-C6-N8-O9 20°; C6-N8-O9-C10 -116°,1.62
5,C1-C2-N4-N5 173°; C2-N4-N5-C6 -146°; N4-N5-C6-O7 -12°; N5-C6-N8-O9 20°; C6-N8-O9-C10 -118°,1.64